**Bonds broken and formed (computed, gas phase, 298.15 K, bond dissociation enthalpies in kJ/mol, ±1.9 kJ/mol)**

CS(=O)(=O)c1cc(-c2ccccc2)no1 + chlorine, ClCl → hydrogen chloride, Cl + CS(=O)(=O)c1cc(-c2ccccc2Cl)no1; broken H-C in CS(=O)(=O)c1cc(-c2ccccc2)no1 472, Cl-Cl in chlorine, ClCl 242; formed H-Cl in hydrogen chloride, Cl 431, C-Cl in CS(=O)(=O)c1cc(-c2ccccc2Cl)no1 397; ΔH 714 - 828 = -114 kJ/mol

N#CCSCC#N + methane, C → acetonitrile, CC#N + CSCC#N; broken C-C in N#CCSCC#N 467, C-H in methane, C 438; formed C-C in acetonitrile, CC#N 512, C-H in CSCC#N 399; ΔH 905 - 911 = -6 kJ/mol

CC=CCC#N + methane, C → acetonitrile, CC#N + CC=CC; broken C-C in CC=CCC#N 444, C-H in methane, C 438; formed C-C in acetonitrile, CC#N 512, C-H in CC=CC 364; ΔH 882 - 876 = 6 kJ/mol